Calculated geometry and vibrations (gas phase, Å, at the energy minimum)

CC(=O)COC(=O)OCC=O, C6H8O5

19
CC(=O)COC(=O)OCC=O
H 2.081 3.504 -0.453
H -1.483 -3.299 1.470
C 1.088 3.335 -0.037
O 0.516 1.681 1.593
H -2.826 -3.550 -0.669
C -1.820 -3.097 -0.623
C 0.966 1.938 0.504
H 0.367 3.468 -0.844
O -0.163 -1.967 0.744
C 1.452 0.842 -0.430
H 0.971 0.953 -1.402
H -2.213 -1.757 0.984
H 0.885 4.052 0.752
C -0.059 -0.801 0.103
H 2.530 0.928 -0.555
O -1.085 -3.089 -1.573
C -1.468 -2.509 0.721
O 1.226 -0.449 0.102
O -0.964 -0.182 -0.388

Frequencies (harmonic, cm-1): 36, 49, 63, 86, 102, 132, 153, 255, 269, 308, 345, 383, 456, 506, 637, 679, 748, 781, 809, 832, 868, 884, 961, 978, 1097, 1107, 1115, 1195, 1222, 1300, 1314, 1338, 1393, 1400, 1408, 1415, 1459, 1470, 1478, 1487, 1795, 1803, 1821, 2937, 3045, 3063, 3069, 3115, 3122, 3129, 3167
Zero-point energy: 374.3 kJ/mol
Entropy at 298.15 K (vibrations below 60 cm^-1 counted as 60): 453.1 J/(mol K)
Rotational constants (GHz): 2.998, 0.553, 0.534

CC(=O)COC(=O)OCCC#N, C7H9NO4

21
CC(=O)COC(=O)OCCC#N
H 1.385 0.871 -1.676
C -1.062 -0.154 2.315
H 0.212 1.824 -2.607
C -0.141 -0.291 -2.643
C 0.683 -0.709 -3.828
H -0.036 1.332 3.488
H -0.930 -1.185 1.998
H 1.030 0.145 2.722
N 0.034 -1.157 5.415
C -0.247 0.419 0.215
O 0.609 -0.424 0.266
C 0.072 -0.514 4.456
O -0.453 1.262 -0.797
H 0.181 -1.511 -4.359
C 0.332 0.972 -1.940
C 0.077 0.280 3.229
H 0.857 0.134 -4.498
H 1.656 -1.057 -3.480
O -1.133 0.699 1.169
O -1.108 -0.897 -2.255
H -2.021 -0.039 2.809

Frequencies (harmonic, cm-1): 33, 39, 61, 71, 89, 102, 132, 164, 255, 276, 338, 344, 373, 409, 457, 481, 572, 670, 700, 789, 800, 830, 870, 955, 959, 974, 1055, 1072, 1104, 1110, 1180, 1216, 1267, 1305, 1315, 1334, 1350, 1394, 1410, 1438, 1467, 1477, 1486, 1487, 1506, 1795, 1811, 2302, 3045, 3069, 3076, 3099, 3115, 3130, 3131, 3166, 3168
Zero-point energy: 422.4 kJ/mol
Entropy at 298.15 K (vibrations below 60 cm^-1 counted as 60): 479.0 J/(mol K)
Rotational constants (GHz): 2.872, 0.361, 0.352

CC(=O)COC(=O)OCCF, C6H9FO4

20
CC(=O)COC(=O)OCCF
O -1.534 -0.107 -0.742
H 3.005 -0.491 3.209
H -1.125 -0.357 -2.757
H -1.074 1.315 -2.170
H -3.133 1.065 -3.389
H 0.699 -1.502 2.484
O 1.054 1.380 1.579
H 3.332 1.184 2.688
H 1.527 -1.625 0.919
H -3.569 1.092 -1.661
C 0.889 -0.995 1.539
O -0.377 -0.806 0.939
C -1.599 0.363 -2.092
H 3.643 -0.184 1.599
C -3.046 0.539 -2.439
O 0.700 -0.317 -0.986
C 2.981 0.207 2.372
F -3.658 -0.693 -2.573
C -0.304 -0.392 -0.330
C 1.591 0.326 1.811

Frequencies (harmonic, cm-1): 26, 41, 54, 82, 94, 119, 162, 196, 284, 291, 339, 371, 456, 491, 518, 647, 724, 799, 831, 868, 901, 913, 970, 1009, 1087, 1107, 1117, 1149, 1184, 1219, 1272, 1308, 1312, 1335, 1392, 1408, 1419, 1451, 1467, 1477, 1487, 1502, 1507, 1796, 1812, 3046, 3065, 3067, 3073, 3116, 3124, 3127, 3135, 3168
Zero-point energy: 406.2 kJ/mol
Entropy at 298.15 K (vibrations below 60 cm^-1 counted as 60): 460.1 J/(mol K)
Rotational constants (GHz): 3.511, 0.436, 0.426

CC(=O)COC(=O)OCS, C5H8O4S

18
CC(=O)COC(=O)OCS
C 1.378 0.251 1.338
O 3.465 -0.087 0.331
S -3.501 -1.743 0.451
O -0.337 -1.193 -0.067
H 2.775 1.196 -1.726
C 2.356 0.367 0.178
H 1.349 -0.784 1.665
C 1.917 1.066 -1.075
H 1.162 0.464 -1.581
H -2.446 -2.551 0.313
O -1.891 0.428 0.186
H 1.466 2.029 -0.838
C -0.690 -0.121 0.352
H 1.738 0.881 2.148
H -3.640 0.260 -0.778
C -2.819 -0.400 -0.524
O 0.062 0.728 1.050
H -2.346 -0.789 -1.420

Frequencies (harmonic, cm-1): 27, 52, 54, 99, 123, 168, 243, 270, 313, 349, 358, 444, 460, 505, 634, 687, 742, 781, 807, 814, 869, 955, 1000, 1011, 1081, 1103, 1158, 1257, 1302, 1308, 1319, 1369, 1393, 1402, 1461, 1472, 1475, 1487, 1785, 1795, 2716, 3050, 3095, 3110, 3123, 3159, 3171, 3185
Zero-point energy: 350.1 kJ/mol
Entropy at 298.15 K (vibrations below 60 cm^-1 counted as 60): 442.4 J/(mol K)
Rotational constants (GHz): 3.196, 0.491, 0.480

CC(=O)COC(=O)OCS(C)(=O)=O, C6H10O6S

23
CC(=O)COC(=O)OCS(C)(=O)=O
O 2.587 -3.032 -1.535
H 0.984 -3.536 0.585
H 3.404 -0.719 -0.937
H 2.465 -0.742 0.583
O -1.451 -0.171 0.539
O -0.806 -1.048 -1.453
C -0.926 2.716 1.644
H 1.720 -0.149 -0.889
C 2.425 -0.883 -0.498
C -2.066 0.904 -0.138
H -1.909 3.031 1.980
H -0.210 3.528 1.743
S -0.992 2.338 -0.077
H 0.095 -3.285 -0.935
H -0.579 1.836 2.180
C 0.702 -2.808 -0.171
C -0.765 -1.019 -0.257
O -0.060 -1.818 0.534
O -1.681 3.386 -0.766
H -2.999 1.140 0.367
C 1.974 -2.275 -0.819
H -2.226 0.692 -1.193
O 0.314 1.913 -0.487

Frequencies (harmonic, cm-1): 33, 43, 56, 57, 86, 104, 177, 193, 202, 235, 269, 287, 312, 349, 372, 446, 457, 468, 508, 526, 633, 690, 712, 781, 789, 800, 860, 931, 967, 974, 1009, 1019, 1045, 1102, 1168, 1181, 1251, 1274, 1303, 1313, 1344, 1359, 1383, 1394, 1404, 1452, 1462, 1465, 1466, 1470, 1490, 1784, 1828, 3048, 3063, 3090, 3096, 3120, 3161, 3169, 3169, 3171, 3178
Zero-point energy: 451.9 kJ/mol
Entropy at 298.15 K (vibrations below 60 cm^-1 counted as 60): 503.3 J/(mol K)
Rotational constants (GHz): 1.526, 0.377, 0.350

CC(=O)COC(=O)OC[Si](C)(C)C, C8H16O4Si

29
CC(=O)COC(=O)OC[Si](C)(C)C
C 0.700 1.211 1.273
C -2.389 -1.938 0.958
H -3.249 -2.432 2.847
H -0.605 2.684 -1.360
O 0.375 -1.789 -0.112
H 3.651 2.524 -1.130
H -0.331 0.871 1.167
C -0.273 -1.250 -0.972
H -1.901 -3.468 2.335
C -2.108 -2.519 -0.417
H -3.051 -2.817 -0.873
Si 1.431 1.712 -0.362
H 1.269 0.398 1.726
O 0.118 -0.279 -1.777
H 0.325 3.921 -0.514
C 3.205 2.264 -0.168
H 0.839 3.369 -2.109
C -2.796 -2.940 2.002
O -1.537 -1.568 -1.292
H 3.815 1.481 0.285
H 1.823 0.513 -2.525
H -3.482 -3.681 1.591
C 0.404 3.046 -1.162
C 1.461 0.225 -1.538
H 0.704 2.057 1.963
H -1.467 -3.396 -0.318
O -2.282 -0.756 1.178
H 3.266 3.144 0.472
H 2.085 -0.588 -1.166

Frequencies (harmonic, cm-1): 24, 41, 50, 63, 84, 109, 122, 145, 150, 158, 162, 191, 196, 211, 221, 266, 288, 301, 354, 408, 458, 530, 603, 642, 663, 682, 693, 705, 710, 725, 782, 796, 820, 835, 868, 870, 883, 890, 958, 976, 1034, 1104, 1174, 1216, 1282, 1289, 1293, 1303, 1307, 1310, 1353, 1392, 1413, 1455, 1456, 1461, 1462, 1468, 1471, 1472, 1476, 1479, 1487, 1790, 1804, 3027, 3028, 3029, 3044, 3058, 3064, 3109, 3110, 3112, 3112, 3114, 3117, 3120, 3121, 3122, 3166
Zero-point energy: 615.1 kJ/mol
Entropy at 298.15 K (vibrations below 60 cm^-1 counted as 60): 558.5 J/(mol K)
Rotational constants (GHz): 1.320, 0.366, 0.338